Conformers (computed, gas phase, atoms numbered as in the SMILES, hydrogens last, from a machine-learned potential, ±0.1 kcal/mol):

CP(C)C(=O)CC(=O)c1ccc(C#N)cc1:

| conformer | shape | ΔE (kcal/mol) |
| --- | --- | --- |
| 1 | C1-P2-C4-O5 136°; P2-C4-C6-C7 -51°; C4-C6-C7-O8 107°; C6-C7-C9-C10 -179° | 0.00 |
| 2 | C1-P2-C4-O5 126°; P2-C4-C6-C7 103°; C4-C6-C7-O8 -99°; C6-C7-C9-C10 173° | 0.44 |
| 3 | C1-P2-C4-O5 127°; P2-C4-C6-C7 100°; C4-C6-C7-O8 -101°; C6-C7-C9-C10 173° | 0.45 |
| 4 | C1-P2-C4-O5 127°; P2-C4-C6-C7 98°; C4-C6-C7-O8 -103°; C6-C7-C9-C10 -4° | 0.46 |

CP(C)C(=O)CC(N)=O:

| conformer | shape | ΔE (kcal/mol) |
| --- | --- | --- |
| 1 | C1-P2-C4-O5 -123°; P2-C4-C6-C7 -112°; C4-C6-C7-N8 -59°; C6-C7-N8-H18 172°; hydrogen bond N8-H···O5 2.22 Å | 0.00 |
| 2 | C1-P2-C4-O5 129°; P2-C4-C6-C7 -144°; C4-C6-C7-N8 -36°; C6-C7-N8-H18 175°; hydrogen bond N8-H···O5 1.98 Å | 0.63 |

CS(=O)(=O)C(=O)CC(=O)CC#N:

| conformer | shape | ΔE (kcal/mol) |
| --- | --- | --- |
| 1 | C1-S2-C5-O6 21°; S2-C5-C7-C8 78°; C5-C7-C8-O9 45°; C7-C8-C10-C11 -44° | 0.00 |
| 2 | C1-S2-C5-O6 -23°; S2-C5-C7-C8 -106°; C5-C7-C8-O9 -123°; C7-C8-C10-C11 -73° | 0.51 |
| 3 | C1-S2-C5-O6 -9°; S2-C5-C7-C8 175°; C5-C7-C8-O9 -120°; C7-C8-C10-C11 24° | 0.70 |
| 4 | C1-S2-C5-O6 -11°; S2-C5-C7-C8 178°; C5-C7-C8-O9 -122°; C7-C8-C10-C11 22° | 0.71 |

CS(=O)(=O)C(=O)CC(=O)Cc1ccccc1:

| conformer | shape | ΔE (kcal/mol) |
| --- | --- | --- |
| 1 | C1-S2-C5-O6 -14°; S2-C5-C7-C8 -157°; C5-C7-C8-O9 -95°; C7-C8-C10-C11 -59°; C8-C10-C11-C12 95° | 0.00 |
| 2 | C1-S2-C5-O6 -17°; S2-C5-C7-C8 -115°; C5-C7-C8-O9 -119°; C7-C8-C10-C11 -84°; C8-C10-C11-C12 -48° | 0.10 |
| 3 | C1-S2-C5-O6 47°; S2-C5-C7-C8 70°; C5-C7-C8-O9 32°; C7-C8-C10-C11 -48°; C8-C10-C11-C12 -70° | 0.14 |
| 4 | C1-S2-C5-O6 -49°; S2-C5-C7-C8 -76°; C5-C7-C8-O9 -8°; C7-C8-C10-C11 -47°; C8-C10-C11-C12 -58° | 0.46 |

CS(=O)(=O)C(=O)CC(=O)Cl:

| conformer | shape | ΔE (kcal/mol) |
| --- | --- | --- |
| 1 | C1-S2-C5-O6 2°; S2-C5-C7-C8 -171°; C5-C7-C8-O9 -104° | 0.00 |
| 2 | C1-S2-C5-O6 15°; S2-C5-C7-C8 94°; C5-C7-C8-O9 7° | 0.31 |

CS(=O)(=O)C(=O)CC(=O)c1cccs1:

| conformer | shape | ΔE (kcal/mol) |
| --- | --- | --- |
| 1 | C1-S2-C5-O6 1°; S2-C5-C7-C8 -147°; C5-C7-C8-O9 -107°; C7-C8-C10-C11 3° | 0.00 |
| 2 | C1-S2-C5-O6 53°; S2-C5-C7-C8 76°; C5-C7-C8-O9 10°; C7-C8-C10-C11 2° | 0.65 |
| 3 | C1-S2-C5-O6 -52°; S2-C5-C7-C8 -74°; C5-C7-C8-O9 -15°; C7-C8-C10-C11 178° | 1.46 |
| 4 | C1-S2-C5-O6 2°; S2-C5-C7-C8 -163°; C5-C7-C8-O9 -103°; C7-C8-C10-C11 -175° | 1.79 |